Vibrations, computed (isolated molecules, harmonic)

C1CCN[C@@]23CCCCS[C@@H]2CCCC[C@H]3CC1, C16H29NS

Vibrational wavenumbers, cm⁻¹: 64, 80, 112, 132, 158, 190, 201, 216, 232, 249, 267, 273, 280, 300, 309, 328, 345, 357, 384, 398, 423, 446, 459, 471, 498, 517, 565, 642, 674, 696, 718, 734, 759, 780, 805, 834, 839, 846, 859, 880, 898, 913, 919, 936, 949, 984, 988, 1003, 1016, 1029, 1043, 1063, 1075, 1084, 1098, 1115, 1121, 1123, 1130, 1149, 1160, 1165, 1196, 1201, 1217, 1226, 1243, 1256, 1268, 1275, 1282, 1290, 1297, 1312, 1318, 1328, 1335, 1343, 1352, 1372, 1375, 1379, 1382, 1386, 1392, 1393, 1396, 1397, 1401, 1408, 1413, 1415, 1464, 1475, 1479, 1484, 1486, 1488, 1491, 1492, 1495, 1498, 1500, 1506, 1507, 1523, 2981, 3001, 3010, 3013, 3016, 3016, 3021, 3027, 3032, 3033, 3039, 3040, 3044, 3047, 3053, 3060, 3061, 3063, 3064, 3065, 3079, 3083, 3083, 3091, 3101, 3104, 3112, 3144, 3524
Zero-point energy: 273.1 kcal/mol
Entropy at 298.15 K (vibrations below 60 cm^-1 counted as 60): 530.0 J/(mol K)
Rotational constants (GHz): 0.554, 0.314, 0.271

C1CCN[C@@]23CCCCS[C@H]2CCCC[C@@H]3CC1, C16H29NS

Vibrational wavenumbers, cm⁻¹: 54, 73, 101, 127, 157, 166, 182, 211, 236, 249, 265, 278, 298, 306, 323, 330, 349, 378, 389, 398, 417, 433, 469, 480, 495, 533, 558, 589, 679, 684, 720, 762, 773, 796, 813, 831, 839, 860, 868, 872, 897, 913, 923, 950, 961, 963, 985, 1005, 1014, 1039, 1054, 1056, 1070, 1080, 1101, 1111, 1121, 1126, 1130, 1142, 1150, 1160, 1192, 1194, 1207, 1222, 1228, 1245, 1258, 1268, 1279, 1284, 1297, 1310, 1315, 1326, 1335, 1337, 1343, 1372, 1372, 1373, 1383, 1387, 1390, 1392, 1397, 1398, 1402, 1405, 1410, 1414, 1469, 1476, 1479, 1487, 1488, 1491, 1493, 1497, 1497, 1500, 1503, 1505, 1506, 1531, 3004, 3007, 3013, 3014, 3015, 3016, 3023, 3024, 3030, 3031, 3033, 3037, 3040, 3047, 3051, 3058, 3061, 3062, 3064, 3065, 3067, 3070, 3072, 3082, 3088, 3091, 3104, 3106, 3536
Zero-point energy: 272.9 kcal/mol
Entropy at 298.15 K (vibrations below 60 cm^-1 counted as 60): 533.0 J/(mol K)
Rotational constants (GHz): 0.481, 0.347, 0.290